# Calculated reaction enthalpies from bond strengths (gas phase, 298.15 K, bond dissociation enthalpies in kcal/mol, ±0.6 kcal/mol)

Cc1ccc(C(=S)CC(C)(C)C)cc1 + F (hydrogen fluoride) -> CC(C)(C)F + CC(=S)c1ccc(C)cc1
Broken: C-C in Cc1ccc(C(=S)CC(C)(C)C)cc1 68.9, F-H in F (hydrogen fluoride) 136.3
Formed: C-F in CC(C)(C)F 116.8, C-H in CC(=S)c1ccc(C)cc1 85.2
ΔH = 205.2 - 202.0 = 3.2 kcal/mol

Fc1ccc(C=CC2CC2Br)cc1 + N (ammonia) -> NF + BrC1CC1C=Cc1ccccc1
Broken: F-C in Fc1ccc(C=CC2CC2Br)cc1 126.7, N-H in N (ammonia) 107.2
Formed: F-N in NF 69.7, C-H in BrC1CC1C=Cc1ccccc1 113.2
ΔH = 233.9 - 182.9 = 51.0 kcal/mol